Enthalpies of isomers, calculated (gas phase, 298.15 K)

C5H7N3O (±0.008 eV):

isomer: relative enthalpy (eV)
CO/N=C\n1ccnc1: 0.010
CO/N=C/n1ccnc1: 0.000

C6H9ClO3 (±0.02 eV):

COCC(=O)C(=O)CCCl: 0.527
COC(=O)[C@@H](O)/C=C/CCl: 0.000

C8H14FN (±0.009 eV):

F[C@@H]1CCC[C@H](C2CC2)N1: 0.174
F[C@@H]1CCC[C@@H](C2CC2)N1: 0.000

C10H17BO4S2 (±0.012 eV):

OB(O)[C@@]1(O)C[C@@H]2CC[C@H]3SCS[C@]23[C@H](O)C1: 1.356
OB(O)[C@@]1(O)C[C@@H]2CC[C@H]3SCS[C@]23[C@@H](O)C1: 1.167
OB(O)[C@@]1(O)C[C@@H]2CC[C@@H]3SCS[C@@]23[C@H](O)C1: 0.348
OB(O)[C@@]1(O)C[C@@H]2CC[C@H]3SCS[C@@]23[C@H](O)C1: 0.000